Conformers, calculated (isolated molecules, atoms numbered as in the SMILES, hydrogens last, ±0.004 eV)

CC(C)[C@]1([C@H](C)O)C[C@@H](N)OC[C@H]1OC[C@H](O)[P@@](C)CO:

{"conformer": "1", "shape": "C1-C2-C4-C5 -65°; C2-C4-C5-C6 -61°; C4-C5-O7-H33 164°; C8-C9-N10-H37 -179°; C12-C13-O14-C15 -62°; hydrogen bond O21-H···O7 1.96 Å", "energy_above_the_lowest_ev": 0.000}
{"conformer": "2", "shape": "C1-C2-C4-C5 80°; C2-C4-C5-C6 -59°; C4-C5-O7-H33 50°; C8-C9-N10-H37 -68°; C12-C13-O14-C15 32°; C2 on C4 equatorial; C5 on C4 axial; N10 on C9 axial; O14 on C13 equatorial; hydrogen bond O7-H···N10 1.81 Å; hydrogen bond O17-H···O14 2.23 Å; hydrogen bond O21-H···O17 1.93 Å", "energy_above_the_lowest_ev": 0.070}
{"conformer": "3", "shape": "C1-C2-C4-C5 -169°; C2-C4-C5-C6 36°; C4-C5-O7-H33 82°; C8-C9-N10-H37 -25°; C12-C13-O14-C15 -74°; C2 on C4 equatorial; C5 on C4 axial; N10 on C9 axial; O14 on C13 equatorial; hydrogen bond N10-H···O7 2.11 Å", "energy_above_the_lowest_ev": 0.190}
{"conformer": "4", "shape": "C1-C2-C4-C5 -170°; C2-C4-C5-C6 37°; C4-C5-O7-H33 180°; C8-C9-N10-H37 177°; C12-C13-O14-C15 -69°; hydrogen bond O17-H···O14 2.25 Å", "energy_above_the_lowest_ev": 0.223}
{"conformer": "5", "shape": "C1-C2-C4-C5 80°; C2-C4-C5-C6 -154°; C4-C5-O7-H33 74°; C8-C9-N10-H37 176°; C12-C13-O14-C15 -58°; C2 on C4 axial; C5 on C4 equatorial; N10 on C9 equatorial; O14 on C13 axial; hydrogen bond O7-H···O14 2.10 Å", "energy_above_the_lowest_ev": 0.298}

CC(C)[C@]1([C@H](C)O)C[C@@H](N)OC[C@@H]1OC[C@H](O)[P@](C)CO:

{"conformer": "1", "shape": "C1-C2-C4-C5 144°; C2-C4-C5-C6 51°; C4-C5-O7-H33 169°; C8-C9-N10-H37 -31°; C12-C13-O14-C15 68°; C2 on C4 equatorial; C5 on C4 axial; N10 on C9 axial; O14 on C13 axial; hydrogen bond O17-H···O21 2.01 Å", "energy_above_the_lowest_ev": 0.000}
{"conformer": "2", "shape": "C1-C2-C4-C5 176°; C2-C4-C5-C6 169°; C4-C5-O7-H33 -62°; C8-C9-N10-H37 61°; C12-C13-O14-C15 87°; hydrogen bond O21-H···O7 1.97 Å", "energy_above_the_lowest_ev": 0.033}
{"conformer": "3", "shape": "C1-C2-C4-C5 88°; C2-C4-C5-C6 -65°; C4-C5-O7-H33 57°; C8-C9-N10-H37 168°; C12-C13-O14-C15 89°; hydrogen bond O7-H···N10 1.83 Å; hydrogen bond O17-H···O14 2.18 Å; hydrogen bond O21-H···O17 2.21 Å", "energy_above_the_lowest_ev": 0.156}
{"conformer": "4", "shape": "C1-C2-C4-C5 57°; C2-C4-C5-C6 -161°; C4-C5-O7-H33 175°; C8-C9-N10-H37 -169°; C12-C13-O14-C15 88°; hydrogen bond O17-H···O14 2.18 Å; hydrogen bond O21-H···O17 2.14 Å", "energy_above_the_lowest_ev": 0.278}
{"conformer": "5", "shape": "C1-C2-C4-C5 -46°; C2-C4-C5-C6 -53°; C4-C5-O7-H33 -178°; C8-C9-N10-H37 -142°; C12-C13-O14-C15 101°; hydrogen bond N10-H···O7 2.30 Å", "energy_above_the_lowest_ev": 0.329}

CC(C)[C@]1([C@H](C)O)C[C@@H](N)OC[C@@H]1OC[C@H](O)[P@@](C)CO:

{"conformer": "1", "shape": "C1-C2-C4-C5 -177°; C2-C4-C5-C6 166°; C4-C5-O7-H33 -177°; C8-C9-N10-H37 62°; C12-C13-O14-C15 79°; C2 on C4 axial; C5 on C4 equatorial; N10 on C9 equatorial; O14 on C13 equatorial; hydrogen bond O17-H···O7 1.95 Å", "energy_above_the_lowest_ev": 0.000}
{"conformer": "2", "shape": "C1-C2-C4-C5 37°; C2-C4-C5-C6 -84°; C4-C5-O7-H33 66°; C8-C9-N10-H37 180°; C12-C13-O14-C15 77°; C2 on C4 equatorial; C5 on C4 axial; N10 on C9 axial; O14 on C13 axial; hydrogen bond O7-H···N10 1.96 Å; hydrogen bond O17-H···O14 2.19 Å; hydrogen bond O21-H···O17 1.93 Å", "energy_above_the_lowest_ev": 0.073}
{"conformer": "3", "shape": "C1-C2-C4-C5 66°; C2-C4-C5-C6 -149°; C4-C5-O7-H33 -178°; C8-C9-N10-H37 65°; C12-C13-O14-C15 84°; hydrogen bond O17-H···O21 2.15 Å", "energy_above_the_lowest_ev": 0.248}
{"conformer": "4", "shape": "C1-C2-C4-C5 -63°; C2-C4-C5-C6 -80°; C4-C5-O7-H33 66°; C8-C9-N10-H37 -180°; C12-C13-O14-C15 71°; C2 on C4 equatorial; C5 on C4 axial; N10 on C9 axial; O14 on C13 axial; hydrogen bond O7-H···N10 1.96 Å", "energy_above_the_lowest_ev": 0.250}
{"conformer": "5", "shape": "C1-C2-C4-C5 46°; C2-C4-C5-C6 53°; C4-C5-O7-H33 -178°; C8-C9-N10-H37 179°; C12-C13-O14-C15 -41°; hydrogen bond O17-H···O14 2.16 Å; hydrogen bond O21-H···O17 1.93 Å", "energy_above_the_lowest_ev": 0.305}

C=Cc1c(NO)cccc1[N+](=O)[O-]:

{"conformer": "1", "shape": "C1-C2-C3-C4 -55°; C3-C4-N5-O6 -149°; C4-N5-O6-H18 -125°; C9-C10-N11-O12 -146°", "energy_above_the_lowest_ev": 0.000}
{"conformer": "2", "shape": "C1-C2-C3-C4 81°; C3-C4-N5-O6 -157°; C4-N5-O6-H18 -123°; C9-C10-N11-O12 147°", "energy_above_the_lowest_ev": 0.008}
{"conformer": "3", "shape": "C1-C2-C3-C4 -112°; C3-C4-N5-O6 163°; C4-N5-O6-H18 123°; C9-C10-N11-O12 47°", "energy_above_the_lowest_ev": 0.023}
{"conformer": "4", "shape": "C1-C2-C3-C4 52°; C3-C4-N5-O6 151°; C4-N5-O6-H18 -57°; C9-C10-N11-O12 -36°", "energy_above_the_lowest_ev": 0.103}
{"conformer": "5", "shape": "C1-C2-C3-C4 -135°; C3-C4-N5-O6 71°; C4-N5-O6-H18 -116°; C9-C10-N11-O12 62°", "energy_above_the_lowest_ev": 0.134}

COC(=O)c1c(Br)cc(OC(=O)[C@H]2CN2)n1CC(N)=O:

{"conformer": "1", "shape": "C1-O2-C3-O4 -3°; O2-C3-C5-C6 -18°; C8-C9-O10-C11 -89°; C9-O10-C11-O12 2°; O10-C11-C13-C14 131°; hydrogen bond N19-H···O4 1.97 Å", "energy_above_the_lowest_ev": 0.000}
{"conformer": "2", "shape": "C1-O2-C3-O4 -3°; O2-C3-C5-C6 -21°; C8-C9-O10-C11 -19°; C9-O10-C11-O12 7°; O10-C11-C13-C14 -35°; hydrogen bond N15-H···O20 2.08 Å; hydrogen bond N19-H···O4 1.98 Å", "energy_above_the_lowest_ev": 0.020}
{"conformer": "3", "shape": "C1-O2-C3-O4 -3°; O2-C3-C5-C6 -19°; C8-C9-O10-C11 -23°; C9-O10-C11-O12 6°; O10-C11-C13-C14 135°; hydrogen bond N19-H···O4 1.97 Å", "energy_above_the_lowest_ev": 0.089}
{"conformer": "4", "shape": "C1-O2-C3-O4 -3°; O2-C3-C5-C6 -22°; C8-C9-O10-C11 -6°; C9-O10-C11-O12 4°; O10-C11-C13-C14 136°; hydrogen bond N19-H···O4 1.99 Å", "energy_above_the_lowest_ev": 0.091}
{"conformer": "5", "shape": "C1-O2-C3-O4 -1°; O2-C3-C5-C6 -5°; C8-C9-O10-C11 94°; C9-O10-C11-O12 5°; O10-C11-C13-C14 136°", "energy_above_the_lowest_ev": 0.124}

C(=C/[C@H]1CO1)/Oc1ccccc1:

{"conformer": "1", "shape": "C1-C2-C3-C4 148°; C2-C1-O6-C7 151°; C1-O6-C7-C8 -29°", "energy_above_the_lowest_ev": 0.000}
{"conformer": "2", "shape": "C1-C2-C3-C4 53°; C2-C1-O6-C7 -150°; C1-O6-C7-C8 29°", "energy_above_the_lowest_ev": 0.078}